## Computed bond strengths (gas phase, 298.15 K, from a machine-learned potential, ±0.4 kcal/mol)

### CC#CCC(N)=C=O

{"bond": "C-C", "radicals_formed": "[CH3] + [C]#CCC(N)=C=O", "bond_dissociation_enthalpy_kcal_per_mol": 125.3}
{"bond": "C-C", "radicals_formed": "[C]#CC + [CH2]C(N)=C=O", "bond_dissociation_enthalpy_kcal_per_mol": 100.4}
{"bond": "C-H", "radicals_formed": "[CH2]C#CCC(N)=C=O + [H]", "bond_dissociation_enthalpy_kcal_per_mol": 90.9}
{"bond": "C-N", "radicals_formed": "CC#CC[C]=C=O + [NH2]", "bond_dissociation_enthalpy_kcal_per_mol": 84.4}
{"bond": "N-H", "radicals_formed": "CC#CCC([NH])=C=O + [H]", "bond_dissociation_enthalpy_kcal_per_mol": 79.0}
{"bond": "C-H", "radicals_formed": "CC#C[CH]C(N)=C=O + [H]", "bond_dissociation_enthalpy_kcal_per_mol": 72.4}
{"bond": "C-C", "radicals_formed": "[CH2]C#CC + N[C]=C=O", "bond_dissociation_enthalpy_kcal_per_mol": 62.4}

### CC#CCC=C=O

{"bond": "C-C", "radicals_formed": "[CH3] + [C]#CCC=C=O", "bond_dissociation_enthalpy_kcal_per_mol": 125.5}
{"bond": "C-C", "radicals_formed": "[C]#CC + [CH2]C=C=O", "bond_dissociation_enthalpy_kcal_per_mol": 111.2}
{"bond": "C-H", "radicals_formed": "CC#CC[C]=C=O + [H]", "bond_dissociation_enthalpy_kcal_per_mol": 102.4}
{"bond": "C-H", "radicals_formed": "[CH2]C#CCC=C=O + [H]", "bond_dissociation_enthalpy_kcal_per_mol": 91.0}
{"bond": "C-H", "radicals_formed": "CC#C[CH]C=C=O + [H]", "bond_dissociation_enthalpy_kcal_per_mol": 79.5}
{"bond": "C-C", "radicals_formed": "[CH2]C#CC + [CH]=C=O", "bond_dissociation_enthalpy_kcal_per_mol": 79.0}